Reaction thermochemistry (computed, gas phase, 298.15 K, ±2 kJ/mol)

reaction: type; heat of reaction (kJ/mol); Gibbs energy of reaction (kJ/mol); log10 K
COC=NN + chlorine, ClCl -> NN=COCCl + hydrogen chloride, Cl: chlorination of a saturated carbon; -119.7; -115.7; 20.3